Deprotonation enthalpies, calculated (isolated molecules, 298.15 K, ±0.5 kcal/mol):

C=Cc1nc(N)cs1:

ion formed	atom	deprotonation enthalpy (kcal/mol)
C=Cc1nc([NH-])cs1	N	364.3

CC=CC(=O)C[N+](=O)[O-]:

ion formed	atom	deprotonation enthalpy (kcal/mol)
CC=CC(=O)[CH-][N+](=O)[O-]	C	331.9

C#CCCS(C)=O:

ion formed	atom	deprotonation enthalpy (kcal/mol)
[C-]#CCCS(C)=O	C	368.7
C#CCCS([CH2-])=O	C	370.4
C#CC[CH-]S(C)=O	C	373.0

C#CCNC(=O)CS:

ion formed	atom	deprotonation enthalpy (kcal/mol)
C#CCNC(=O)C[S-]	S	338.6
C#CC[N-]C(=O)CS	N	346.6
C#CCNC(=O)[CH-]S	C	358.8
[C-]#CCNC(=O)CS	C	367.7

C=CCSC=CC(N)=O:

ion formed	atom	deprotonation enthalpy (kcal/mol)
C=CCSC=CC([NH-])=O	N	356.0